Bonds broken and formed (computed, isolated molecules, 298.15 K, bond dissociation enthalpies in kcal/mol, from a machine-learned potential, ±0.5 kcal/mol):

CN(C)NCC(=O)O + OO → O + CN(C)NC(O)C(=O)O; broken H-C in CN(C)NCC(=O)O 80.8, O-O in OO 50.1; formed H-O in O 118.6, C-O in CN(C)NC(O)C(=O)O 81.2; ΔH 130.9 - 199.8 = -68.9 kcal/mol